## Calculated electron affinities of radicals (isolated molecules, 298.15 K, ±0.02 eV)

| radical | anion | electron affinity (eV) |
| --- | --- | --- |
| [O]C(CBr)CC1CC1 | [O-]C(CBr)CC1CC1 | 2.573 |